Computed tautomers (isolated molecules, 298.15 K, from a machine-learned potential, ±0.014 eV)

| tautomer A | tautomer B | ΔH (A to B) (eV) | ΔG (A to B) (eV) |
| --- | --- | --- | --- |
| OC=CC=C(O)Br | O=CCCC(=O)Br | -1.035 | -1.052 |
| O=CCC=C(O)Br | O=CCCC(=O)Br | -0.844 | -0.870 |
| O=C(Br)CC=CO | O=CCCC(=O)Br | -0.383 | -0.405 |